## Enthalpies of homolysis of O=P(O)(O)CF (calculated, gas phase, 298.15 K, ±0.4 kcal/mol)

{"bond": "O-P", "radicals_formed": "O=[P](O)CF + [OH]", "enthalpy_of_homolysis_kcal_per_mol": 121.2}
{"bond": "C-P", "radicals_formed": "O=[P](O)O + [CH2]F", "enthalpy_of_homolysis_kcal_per_mol": 86.3}
{"bond": "C-F", "radicals_formed": "[CH2]P(=O)(O)O + [F]", "enthalpy_of_homolysis_kcal_per_mol": 105.0}
{"bond": "O-H", "radicals_formed": "[O]P(=O)(O)CF + [H]", "enthalpy_of_homolysis_kcal_per_mol": 116.2}
{"bond": "C-H", "radicals_formed": "O=P(O)(O)[CH]F + [H]", "enthalpy_of_homolysis_kcal_per_mol": 97.9}